One bond to hydrogen stretched or pressed, computed positions (nm) and forces (kJ/mol/nm, ±9). Atoms in the order of the SMILES, hydrogens last

molecule	bond	relaxed length (nm)	length (nm)	force on H, away from its neighbour (kJ/mol/nm)	energy above the relaxed shape (kJ/mol)
CC/C(C)=C\c1ccc(OC)cc1	C5–H22	0.1087	0.1305	-3875	52.1
CC#CC(=O)CC(=O)[Si](C)(C)C	C11–H21	0.1091	0.1417	-4368	96.6
N#CC(=S)CCN	C6–H11	0.1091	0.1417	-4273	94.8
CC(=O)N/C=N/OC(=O)CP(C)C	C1–H15	0.1090	0.0959	6167	35.4
CC(C)(C)CC(=O)/C=C/S	C5–H21	0.1091	0.1309	-3774	50.5
CC(C)c1cnn[nH]1	C3–H14	0.1091	0.1200	-2510	15.1
COCc1cc(-c2ccc(OC)cc2)no1	C3–H20	0.1096	0.1315	-3533	47.8

# CC/C(C)=C\c1ccc(OC)cc1

C1: at (0.1321, -0.2186, -0.2135); force (-7, -30, -27)
C2: at (-0.0111, -0.1825, -0.1738); force (-18, -22, 57)
C3: at (-0.0568, -0.0510, -0.2307); force (-138, 297, -191)
C4: at (-0.0864, -0.0514, -0.3779); force (28, -15, -28)
C5: at (-0.0753, 0.0607, -0.1584); force (-1228, 2656, -1612)
C6: at (-0.0535, 0.0808, -0.0143); force (-126, 220, -83)
C7: at (0.0559, 0.0299, 0.0552); force (33, -34, -62)
C8: at (0.0728, 0.0519, 0.1919); force (0, -3, 43)
C9: at (-0.0209, 0.1273, 0.2615); force (1, 4, -3)
O10: at (-0.0146, 0.1547, 0.3946); force (-7, 8, -13)
C11: at (0.0952, 0.1014, 0.4657); force (24, -26, -8)
C12: at (-0.1301, 0.1816, 0.1933); force (19, -26, -6)
C13: at (-0.1450, 0.1589, 0.0579); force (-18, -8, 27)
H14: at (0.1615, -0.3138, -0.1694); force (-4, 3, -1)
H15: at (0.1421, -0.2276, -0.3216); force (3, 11, 20)
H16: at (0.2023, -0.1425, -0.1800); force (16, 19, 8)
H17: at (-0.0203, -0.1817, -0.0654); force (-1, -6, -2)
H18: at (-0.0783, -0.2605, -0.2109); force (16, 31, 4)
H19: at (-0.1634, -0.1252, -0.4011); force (-10, -20, -5)
H20: at (0.0020, -0.0785, -0.4359); force (-5, -4, 8)
H21: at (-0.1205, 0.0462, -0.4120); force (8, -17, 27)
H22: at (-0.1236, 0.1645, -0.2210); force (1433, -3083, 1860)
H23: at (0.1315, -0.0264, 0.0023); force (-1, 11, 3)
H24: at (0.1594, 0.0108, 0.2416); force (-16, 5, -15)
H25: at (0.1898, 0.1396, 0.4269); force (-9, 1, 3)
H26: at (0.0959, -0.0077, 0.4613); force (-2, 17, -1)
H27: at (0.0828, 0.1334, 0.5686); force (-4, 3, 3)
H28: at (-0.2013, 0.2412, 0.2486); force (-10, 4, 4)
H29: at (-0.2300, 0.2016, 0.0062); force (22, 3, -9)

# CC#CC(=O)CC(=O)[Si](C)(C)C

C1: at (0.0772, 0.4216, 0.3293); force (-9, -2, -12)
C2: at (0.0427, 0.3234, 0.2273); force (5, 14, 12)
C3: at (0.0118, 0.2423, 0.1432); force (-11, -20, -23)
C4: at (-0.0209, 0.1449, 0.0410); force (29, 26, 19)
O5: at (-0.1342, 0.1044, 0.0249); force (-17, -11, -2)
C6: at (0.0947, 0.0976, -0.0437); force (14, 29, 5)
C7: at (0.0510, -0.0025, -0.1496); force (16, -2, -50)
O8: at (0.0716, 0.0234, -0.2671); force (-13, 17, 34)
Si9: at (-0.0341, -0.1705, -0.1089); force (-40, 121, -271)
C10: at (-0.2081, -0.1613, -0.1733); force (-5, -15, -3)
C11: at (0.0649, -0.2977, -0.2029); force (42, 904, -3473)
C12: at (-0.0284, -0.2063, 0.0742); force (60, -64, 25)
H13: at (-0.0065, 0.4374, 0.3969); force (3, 6, 3)
H14: at (0.1026, 0.5166, 0.2826); force (-2, -7, 5)
H15: at (0.1630, 0.3878, 0.3870); force (7, 1, 5)
H16: at (0.1685, 0.0519, 0.0230); force (-4, -3, -1)
H17: at (0.1424, 0.1836, -0.0913); force (-11, -22, 10)
H18: at (-0.2579, -0.2579, -0.1633); force (-5, 5, -2)
H19: at (-0.2077, -0.1342, -0.2790); force (13, -8, 18)
H20: at (-0.2655, -0.0866, -0.1188); force (-9, 5, 12)
H21: at (0.0684, -0.2644, -0.3406); force (-97, -1031, 4244)
H22: at (0.1676, -0.3031, -0.1669); force (62, 42, -262)
H23: at (0.0204, -0.3967, -0.1926); force (-4, 3, -272)
H24: at (-0.0873, -0.1344, 0.1311); force (-5, 4, -26)
H25: at (-0.0693, -0.3057, 0.0937); force (5, 9, 8)
H26: at (0.0739, -0.2054, 0.1124); force (-24, 1, -6)

# N#CC(=S)CCN

N1: at (0.1583, -0.2565, 0.0217); force (20, -26, 16)
C2: at (0.1262, -0.1544, 0.0663); force (-10, 27, 2)
C3: at (0.0871, -0.0251, 0.1165); force (13, -12, -4)
S4: at (0.0771, -0.0010, 0.2763); force (-1, 11, 7)
C5: at (0.0605, 0.0787, 0.0109); force (84, -318, -155)
C6: at (-0.0394, 0.0300, -0.0934); force (1216, -2737, -1509)
N7: at (-0.1626, -0.0106, -0.0273); force (188, -186, -201)
H8: at (0.1551, 0.1027, -0.0383); force (-6, 9, 1)
H9: at (0.0246, 0.1686, 0.0609); force (-70, 19, -11)
H10: at (-0.0518, 0.1089, -0.1682); force (87, -262, -155)
H11: at (0.0138, -0.0831, -0.1602); force (-1594, 3423, 2001)
H12: at (-0.2103, 0.0695, 0.0121); force (53, 39, 7)
H13: at (-0.2263, -0.0539, -0.0928); force (20, 13, 3)

# CC(=O)N/C=N/OC(=O)CP(C)C

C1: at (0.0352, -0.3874, -0.3750); force (4153, 4026, -986)
C2: at (-0.0176, -0.2529, -0.3334); force (94, 80, -5)
O3: at (-0.0699, -0.1746, -0.4094); force (-27, 13, -12)
N4: at (-0.0044, -0.2255, -0.1985); force (15, -44, 8)
C5: at (-0.0530, -0.1096, -0.1423); force (-12, -6, 29)
N6: at (-0.0375, -0.0921, -0.0169); force (-10, 9, -10)
O7: at (-0.0934, 0.0336, 0.0165); force (7, -3, -9)
C8: at (-0.1003, 0.0530, 0.1520); force (-15, -1, 1)
O9: at (-0.0716, -0.0294, 0.2339); force (9, -9, 4)
C10: at (-0.1434, 0.1935, 0.1786); force (-3, 9, 27)
P11: at (-0.0013, 0.3082, 0.2161); force (-10, 2, -2)
C12: at (0.1203, 0.2548, 0.0893); force (6, -17, 9)
C13: at (0.0705, 0.2255, 0.3631); force (35, 8, 12)
H14: at (0.0572, -0.3847, -0.4812); force (72, 65, 14)
H15: at (-0.0325, -0.4535, -0.3592); force (-4351, -4252, 1008)
H16: at (0.1242, -0.4155, -0.3191); force (67, 76, -26)
H17: at (0.0399, -0.2920, -0.1373); force (-10, 27, -12)
H18: at (-0.1019, -0.0407, -0.2098); force (-1, 9, -5)
H19: at (-0.2086, 0.1945, 0.2658); force (14, -7, -9)
H20: at (-0.1972, 0.2342, 0.0933); force (-3, 6, -15)
H21: at (0.1448, 0.1487, 0.0959); force (-2, 11, 1)
H22: at (0.2115, 0.3128, 0.1035); force (-2, -4, -5)
H23: at (0.0817, 0.2761, -0.0103); force (3, 7, -6)
H24: at (0.0877, 0.1192, 0.3472); force (-4, -3, -2)
H25: at (0.1650, 0.2746, 0.3865); force (-16, -3, -7)
H26: at (0.0042, 0.2384, 0.4485); force (-11, -1, -2)

# CC(C)(C)CC(=O)/C=C/S

C1: at (-0.1076, 0.1093, -0.0414); force (-18, -48, -54)
C2: at (-0.0424, 0.0740, 0.0922); force (105, -72, 228)
C3: at (-0.1470, 0.0836, 0.2030); force (23, 19, 24)
C4: at (0.0711, 0.1718, 0.1212); force (13, 35, 3)
C5: at (0.0106, -0.0711, 0.0908); force (1449, -530, 2800)
C6: at (0.1111, -0.0980, -0.0189); force (163, -13, 234)
O7: at (0.2293, -0.0730, -0.0036); force (4, 6, -67)
C8: at (0.0592, -0.1546, -0.1456); force (-81, 0, 18)
C9: at (0.1434, -0.1801, -0.2466); force (23, 6, -1)
S10: at (0.1060, -0.2462, -0.4024); force (0, 5, 3)
H11: at (-0.1879, 0.0393, -0.0658); force (14, 16, 0)
H12: at (-0.1508, 0.2093, -0.0365); force (16, -20, 13)
H13: at (-0.0353, 0.1081, -0.1231); force (-11, 1, 8)
H14: at (-0.2310, 0.0167, 0.1837); force (-8, -10, -4)
H15: at (-0.1856, 0.1854, 0.2101); force (-12, 9, -9)
H16: at (-0.1037, 0.0571, 0.2996); force (-5, 2, -25)
H17: at (0.1171, 0.1503, 0.2177); force (-13, -11, -14)
H18: at (0.1490, 0.1663, 0.0454); force (-2, 1, 5)
H19: at (0.0324, 0.2738, 0.1237); force (-2, -3, -9)
H20: at (-0.0740, -0.1393, 0.0807); force (49, -45, 148)
H21: at (0.0701, -0.0950, 0.2049); force (-1715, 660, -3297)
H22: at (-0.0469, -0.1747, -0.1540); force (17, -2, -4)
H23: at (0.2487, -0.1581, -0.2330); force (-4, -4, 2)
H24: at (-0.0258, -0.2593, -0.3831); force (-4, -2, -2)

# CC(C)c1cnn[nH]1

C1: at (-0.0652, 0.1200, 0.1195); force (42, 2, 11)
C2: at (-0.0689, -0.0086, 0.0369); force (40, 86, -62)
C3: at (-0.1605, 0.0068, -0.0843); force (735, 1632, -1301)
C4: at (0.0685, -0.0513, -0.0035); force (7, 6, -17)
C5: at (0.1438, -0.1625, 0.0242); force (-20, -20, 32)
N6: at (0.2644, -0.1521, -0.0384); force (10, -23, 7)
N7: at (0.2682, -0.0401, -0.1038); force (6, 20, -16)
N8: at (0.1503, 0.0214, -0.0833); force (-20, 18, 4)
H9: at (-0.0281, 0.2034, 0.0597); force (-6, -12, -1)
H10: at (-0.1652, 0.1458, 0.1539); force (-21, 5, 2)
H11: at (-0.0003, 0.1093, 0.2063); force (-14, -6, -7)
H12: at (-0.1080, -0.0888, 0.0998); force (-24, -6, -15)
H13: at (-0.2618, 0.0316, -0.0526); force (35, 77, -54)
H14: at (-0.1222, 0.0953, -0.1558); force (-818, -1851, 1485)
H15: at (-0.1639, -0.0848, -0.1431); force (34, 71, -59)
H16: at (0.1187, -0.2478, 0.0846); force (10, 13, -16)
H17: at (0.1337, 0.1105, -0.1266); force (4, -17, 6)

# COCc1cc(-c2ccc(OC)cc2)no1

C1: at (0.3246, -0.3817, -0.2896); force (49, -57, -8)
O2: at (0.2403, -0.2905, -0.2225); force (-277, 87, -296)
C3: at (0.1176, -0.2764, -0.2889); force (596, 1015, -2596)
C4: at (0.0353, -0.1789, -0.2128); force (69, 27, -217)
C5: at (0.0579, -0.1068, -0.1008); force (13, 11, 16)
C6: at (-0.0637, -0.0341, -0.0827); force (28, 1, 34)
C7: at (-0.0978, 0.0608, 0.0237); force (-9, 17, 19)
C8: at (-0.0006, 0.1073, 0.1114); force (4, -19, -30)
C9: at (-0.0316, 0.1981, 0.2124); force (22, 9, 18)
C10: at (-0.1624, 0.2432, 0.2259); force (-25, 5, 8)
O11: at (-0.2041, 0.3312, 0.3205); force (1, -1, -8)
C12: at (-0.1060, 0.3811, 0.4093); force (-4, 10, 9)
C13: at (-0.2612, 0.1970, 0.1384); force (3, 2, -2)
C14: at (-0.2293, 0.1072, 0.0387); force (6, -13, -3)
N15: at (-0.1504, -0.0618, -0.1773); force (0, -32, -34)
O16: at (-0.0877, -0.1544, -0.2607); force (-13, -4, 4)
H17: at (0.2787, -0.4808, -0.2952); force (-1, 8, 2)
H18: at (0.4168, -0.3878, -0.2328); force (-7, -1, 13)
H19: at (0.3467, -0.3474, -0.3911); force (-30, 25, 14)
H20: at (0.1350, -0.2332, -0.4119); force (-502, -1177, 3293)
H21: at (0.0646, -0.3724, -0.2949); force (85, 91, -222)
H22: at (0.1468, -0.1073, -0.0407); force (-9, 4, -7)
H23: at (0.1016, 0.0735, 0.1013); force (4, 1, 3)
H24: at (0.0465, 0.2323, 0.2785); force (-5, -2, -3)
H25: at (-0.0610, 0.3006, 0.4677); force (1, 0, -3)
H26: at (-0.0278, 0.4349, 0.3554); force (2, -3, 4)
H27: at (-0.1578, 0.4494, 0.4757); force (5, -6, -6)
H28: at (-0.3623, 0.2331, 0.1509); force (4, 1, 1)
H29: at (-0.3056, 0.0713, -0.0287); force (-9, 3, -7)